## Conformers, computed (isolated molecules, atoms numbered as in the SMILES, hydrogens last, machine-learned potential, ±0.4 kJ/mol)

### O=C=C(CCF)C(F)(F)F

| conformer | shape | energy above the lowest (kJ/mol) |
| --- | --- | --- |
| 1 | C2-C3-C4-C5 -100°; C3-C4-C5-F6 -180°; C2-C3-C7-F8 -2° | 0.0 |
| 2 | C2-C3-C4-C5 0°; C3-C4-C5-F6 -180°; C2-C3-C7-F8 0° | 4.7 |
| 3 | C2-C3-C4-C5 -109°; C3-C4-C5-F6 -70°; C2-C3-C7-F8 -14° | 6.1 |

### O=C=C(CCF)C1CC1

| conformer | shape | energy above the lowest (kJ/mol) |
| --- | --- | --- |
| 1 | C2-C3-C4-C5 109°; C3-C4-C5-F6 174°; C2-C3-C7-C8 107° | 0.0 |
| 2 | C2-C3-C4-C5 117°; C3-C4-C5-F6 -63°; C2-C3-C7-C8 40° | 0.5 |
| 3 | C2-C3-C4-C5 -115°; C3-C4-C5-F6 -69°; C2-C3-C7-C8 24° | 3.7 |

### O=C=C(CCO)[C@H]1CO1

| conformer | shape | energy above the lowest (kJ/mol) |
| --- | --- | --- |
| 1 | C2-C3-C4-C5 -125°; C3-C4-C5-O6 56°; C4-C5-O6-H14 -75°; C2-C3-C7-C8 27°; hydrogen bond O6-H···O9 2.15 Å | 0.0 |
| 2 | C2-C3-C4-C5 -105°; C3-C4-C5-O6 -66°; C4-C5-O6-H14 69°; C2-C3-C7-C8 29°; hydrogen bond O6-H···O9 1.99 Å | 0.8 |
| 3 | C2-C3-C4-C5 101°; C3-C4-C5-O6 61°; C4-C5-O6-H14 180°; C2-C3-C7-C8 29° | 12.7 |
| 4 | C2-C3-C4-C5 115°; C3-C4-C5-O6 61°; C4-C5-O6-H14 65°; C2-C3-C7-C8 36° | 13.2 |
| 5 | C2-C3-C4-C5 111°; C3-C4-C5-O6 -63°; C4-C5-O6-H14 -176°; C2-C3-C7-C8 -74° | 18.0 |

### O=C=C(CCO)Cc1ccc(Cl)cc1

| conformer | shape | energy above the lowest (kJ/mol) |
| --- | --- | --- |
| 1 | C2-C3-C4-C5 -117°; C3-C4-C5-O6 61°; C4-C5-O6-H19 -73°; C2-C3-C7-C8 99°; C3-C7-C8-C9 -55° | 0.0 |
| 2 | C2-C3-C4-C5 106°; C3-C4-C5-O6 64°; C4-C5-O6-H19 -180°; C2-C3-C7-C8 119°; C3-C7-C8-C9 -77° | 1.8 |
| 3 | C2-C3-C4-C5 -117°; C3-C4-C5-O6 -65°; C4-C5-O6-H19 -60°; C2-C3-C7-C8 -124°; C3-C7-C8-C9 56° | 2.2 |
| 4 | C2-C3-C4-C5 -78°; C3-C4-C5-O6 62°; C4-C5-O6-H19 72°; C2-C3-C7-C8 115°; C3-C7-C8-C9 -68° | 6.4 |